A distorted molecule: computed positions (Å) and forces (eV/Å, ±0.009); atoms in the order of the SMILES, hydrogens last

**COCc1cc(COC)[nH]n1**

Energy above the relaxed shape: 0.387 eV

{"atoms": ["C", "O", "C", "C", "C", "C", "C", "O", "C", "N", "N", "H", "H", "H", "H", "H", "H", "H", "H", "H", "H", "H", "H"],
 "positions": [[-3.192, -0.497, 0.37], [-2.6, -1.095, 1.503], [-1.58, -2.01, 1.149], [-0.396, -1.345, 0.526], [0.429, -0.335, 1.072], [1.355, -0.066, 0.091], [2.516, 0.873, 0.018], [2.594, 1.529, -1.232], [1.551, 2.469, -1.404], [1.055, -0.886, -0.942], [0.019, -1.694, -0.831], [-2.47, 0.099, -0.193], [-3.612, -1.255, -0.298], [-3.989, 0.147, 0.732], [-1.959, -2.764, 0.451], [-1.298, -2.501, 2.078], [0.351, 0.128, 2.04], [3.454, 0.329, 0.124], [2.443, 1.594, 0.838], [0.57, 1.989, -1.382], [1.704, 2.935, -2.372], [1.588, 3.233, -0.623], [1.504, -0.91, -1.84]],
 "forces": [[-0.013, -0.003, 0.005], [-0.041, 0.02, 0.016], [0.102, 0.013, -0.168], [0.525, -0.914, -2.57], [-0.534, -0.757, -0.528], [0.047, -0.114, -0.357], [0.024, -0.05, -0.083], [0.013, 0.002, 0.029], [0.027, -0.001, -0.014], [1.063, 0.296, -1.242], [-1.506, 1.234, 4.836], [0.009, 0.002, -0.006], [-0.003, -0.001, 0.001], [0.002, -0.005, -0.002], [-0.014, -0.009, 0.018], [-0.006, -0.016, 0.016], [-0.046, -0.038, -0.001], [0.008, 0.023, -0.004], [-0.012, -0.005, 0.006], [-0.013, -0.008, 0.006], [-0.008, 0.007, -0.005], [-0.006, 0.008, 0.007], [0.386, 0.316, 0.039]]}